Conformers (calculated, gas phase, atoms numbered as in the SMILES, hydrogens last, from a machine-learned potential, ±0.004 eV)

c1ccc(NCCc2cnccn2)cc1:

conformer	shape	energy above the lowest (eV)
1	C3-C4-N5-C6 -18°; C4-N5-C6-C7 -169°; N5-C6-C7-C8 69°; C6-C7-C8-C9 109°; hydrogen bond N5-H···N13 2.17 Å	0.000
2	C3-C4-N5-C6 164°; C4-N5-C6-C7 -171°; N5-C6-C7-C8 70°; C6-C7-C8-C9 111°; hydrogen bond N5-H···N13 2.17 Å	0.000
3	C3-C4-N5-C6 -28°; C4-N5-C6-C7 -60°; N5-C6-C7-C8 -58°; C6-C7-C8-C9 104°	0.003
4	C3-C4-N5-C6 -30°; C4-N5-C6-C7 -60°; N5-C6-C7-C8 -60°; C6-C7-C8-C9 98°	0.003

c1ccc(NCCc2nnc[nH]2)nc1:

conformer	shape	energy above the lowest (eV)
1	C3-C4-N5-C6 -158°; C4-N5-C6-C7 -123°; N5-C6-C7-C8 64°; C6-C7-C8-N9 -168°; hydrogen bond N12-H···N13 1.95 Å	0.000
2	C3-C4-N5-C6 -55°; C4-N5-C6-C7 -57°; N5-C6-C7-C8 -58°; C6-C7-C8-N9 -111°; hydrogen bond N12-H···N13 2.05 Å	0.015
3	C3-C4-N5-C6 175°; C4-N5-C6-C7 -70°; N5-C6-C7-C8 127°; C6-C7-C8-N9 124°; hydrogen bond N12-H···N13 2.04 Å	0.039
4	C3-C4-N5-C6 -171°; C4-N5-C6-C7 60°; N5-C6-C7-C8 40°; C6-C7-C8-N9 82°	0.069
5	C3-C4-N5-C6 164°; C4-N5-C6-C7 86°; N5-C6-C7-C8 63°; C6-C7-C8-N9 121°	0.094

c1ccc(NCN([C@H]2CCOC2)[C@H]2CCc3ncccc3C2)cc1:

conformer	shape	energy above the lowest (eV)
1	C3-C4-N5-C6 -167°; C4-N5-C6-N7 63°; N5-C6-N7-C8 63°; C6-N7-C8-C9 -84°; C6-N7-C13-C14 -53°; hydrogen bond N5-H···O11 2.18 Å	0.000
2	C3-C4-N5-C6 156°; C4-N5-C6-N7 -53°; N5-C6-N7-C8 168°; C6-N7-C8-C9 -74°; C6-N7-C13-C14 157°	0.048
3	C3-C4-N5-C6 22°; C4-N5-C6-N7 178°; N5-C6-N7-C8 -66°; C6-N7-C8-C9 -163°; C6-N7-C13-C14 139°	0.136
4	C3-C4-N5-C6 -134°; C4-N5-C6-N7 -161°; N5-C6-N7-C8 -64°; C6-N7-C8-C9 -164°; C6-N7-C13-C14 142°	0.149
5	C3-C4-N5-C6 -25°; C4-N5-C6-N7 -168°; N5-C6-N7-C8 56°; C6-N7-C8-C9 51°; C6-N7-C13-C14 -69°	0.200